Tautomers (computed, isolated molecules, 298.15 K, ±0.018 eV)

{"tautomer_a": "NCc1cc[nH]c(=O)c1", "tautomer_b": "NCc1ccnc(O)c1", "delta_h_a_to_b_ev": -0.003, "delta_g_a_to_b_ev": -0.004}
{"tautomer_a": "O=Cc1cc[nH]c(=O)c1", "tautomer_b": "O=Cc1ccnc(O)c1", "delta_h_a_to_b_ev": -0.004, "delta_g_a_to_b_ev": 0.000}
{"tautomer_a": "O=c1cc(Br)cc[nH]1", "tautomer_b": "Oc1cc(Br)ccn1", "delta_h_a_to_b_ev": -0.028, "delta_g_a_to_b_ev": -0.021}
{"tautomer_a": "O=c1cc(CF)cc[nH]1", "tautomer_b": "Oc1cc(CF)ccn1", "delta_h_a_to_b_ev": -0.027, "delta_g_a_to_b_ev": -0.027}